Computed geometry of C[C@H]1CC[C@]2(C)CC[C@@H]2[C@H]1C(=O)N[C@]1(C#N)NNC[C@@]1(Br)N(C)C, C17H28BrN5O (isolated molecules, Å, at the energy minimum)

52
C17H28BrN5O
C -0.997 1.200 -0.106
N 1.385 2.852 -0.628
C 1.982 0.185 2.844
H 4.490 2.432 0.192
H 0.939 0.409 2.646
H -1.732 -1.821 -3.065
H 4.805 1.934 2.382
H -1.668 -0.795 1.962
H -3.151 -0.952 -3.600
H -2.636 0.950 -2.360
H 2.142 0.186 3.919
C -1.590 -1.656 1.299
C -2.548 -1.178 -2.720
N 0.355 3.479 2.585
C -0.625 0.440 -2.857
H 3.059 2.426 -1.561
Br 3.096 -0.075 -0.375
H -1.280 -3.724 -1.864
H 0.709 0.062 -0.016
H -0.857 -2.349 1.710
H -1.047 -4.036 -0.144
H -2.546 -4.534 -0.933
H -0.335 -1.572 -0.575
H 3.414 3.524 1.105
N 2.846 1.195 2.253
O -1.434 2.334 -0.066
H -4.143 -1.306 -1.273
H 0.925 3.742 -0.497
H 4.280 0.917 3.722
N 0.275 0.908 0.322
H -3.125 -3.315 1.374
C -1.336 -1.347 -0.194
C 1.180 2.000 0.561
C -2.415 -2.411 -0.568
H -3.856 -2.804 -2.136
C -3.357 -1.947 -1.679
C 0.670 2.815 1.692
C 2.626 1.557 0.954
H 2.216 -0.806 2.442
C 3.457 2.702 0.385
H -2.802 0.193 -0.196
C -2.910 -2.358 0.901
H 4.691 0.174 2.159
C -1.947 0.127 -2.163
H -0.220 1.406 -2.555
H -0.768 0.455 -3.938
H -3.774 -1.706 1.020
C 4.239 1.045 2.644
N 2.787 3.086 -0.841
H 0.124 -0.325 -2.638
C -1.809 0.032 -0.623
C -1.785 -3.753 -0.897

Rotational constants (GHz): 0.335, 0.141, 0.136